## Enthalpies of isomers of C13H10N4O4, computed (isolated molecules, 298.15 K, ±0.9 kcal/mol)

isomer: relative enthalpy (kcal/mol)
C=Cc1ncc2c(/C=C\O)c(O)nc(C(=C)[N+](=O)[O-])c2n1: 56.0
COC(=O)c1cccc2nnc(OCc3cocn3)nc12: 0.0